Deprotonation enthalpies of CC(=N)OCS, calculated (gas phase, 298.15 K, from a machine-learned potential, ±1.8 kJ/mol)

| ion formed | atom | deprotonation enthalpy (kJ/mol) |
| --- | --- | --- |
| CC(=N)OC[S-] | S | 1443 |